Calculated positions (Å), relaxed positions (Å), forces (eV/Å, ±0.009) and work on the way back, half of force times distance (eV), a distorted molecule. Atoms in the order of the SMILES, hydrogens last

# CC(=O)C[C@@H](F)Cc1ccc(C)cc1

29
positions, relaxed positions, forces, work
C 1.460 -1.982 2.249 1.478 -1.964 2.248 0.065 0.824 0.017 0.008
C 1.788 -1.902 0.783 1.808 -1.920 0.781 2.358 -0.042 0.157 0.024
O 2.942 -1.664 0.401 2.922 -1.661 0.379 -1.613 -0.183 0.421 0.011
C 0.684 -2.189 -0.155 0.665 -2.213 -0.163 -0.956 -0.917 0.049 0.020
C 0.938 -1.839 -1.576 0.944 -1.835 -1.601 0.297 1.316 -0.864 0.014
F -0.177 -2.220 -2.334 -0.179 -2.230 -2.340 0.133 -0.164 0.209 0.000
C 1.195 -0.322 -1.869 1.184 -0.350 -1.838 0.276 -0.580 5.306 0.089
C 0.212 0.616 -1.103 0.212 0.541 -1.115 1.072 -2.197 -1.725 0.093
C 0.598 1.227 0.060 0.601 1.223 0.036 1.100 0.163 -0.071 0.002
C -0.279 2.002 0.752 -0.307 2.004 0.746 -2.147 0.783 0.502 0.029
C -1.630 2.131 0.341 -1.630 2.125 0.326 0.623 -0.574 -0.361 0.004
C -2.628 2.944 1.124 -2.619 2.942 1.109 0.612 0.052 -0.248 0.005
C -2.006 1.443 -0.826 -2.014 1.448 -0.833 -0.231 0.580 0.610 0.000
C -1.094 0.688 -1.533 -1.110 0.668 -1.542 -0.521 -0.223 -0.679 0.009
H 0.874 -2.848 2.491 0.899 -2.855 2.487 -0.189 -0.548 0.019 0.000
H 2.361 -1.932 2.851 2.389 -1.932 2.837 0.035 -0.104 -0.084 0.001
H 0.831 -1.124 2.508 0.855 -1.100 2.487 0.044 0.014 -0.066 0.001
H -0.205 -1.696 0.217 -0.234 -1.703 0.187 -0.360 0.159 0.012 0.004
H 0.463 -3.282 -0.112 0.457 -3.285 -0.107 0.165 0.607 0.129 -0.001
H 1.795 -2.411 -1.923 1.788 -2.402 -1.990 -0.012 0.001 -0.272 0.009
H 2.220 -0.124 -1.472 2.200 -0.129 -1.513 -0.653 -0.073 -0.525 0.017
H 1.170 -0.214 -2.864 1.136 -0.185 -2.915 -0.139 0.622 -3.652 0.105
H 1.628 1.153 0.376 1.626 1.149 0.376 0.126 -0.040 0.103 0.000
H 0.002 2.537 1.638 0.022 2.534 1.630 0.321 0.102 0.319 0.002
H -2.101 3.785 1.585 -2.129 3.777 1.607 -0.293 -0.147 0.136 0.006
H -3.371 3.341 0.441 -3.400 3.339 0.463 -0.218 0.065 0.064 0.004
H -3.122 2.336 1.884 -3.101 2.335 1.877 0.036 0.155 0.000 0.000
H -3.017 1.524 -1.194 -3.034 1.536 -1.184 -0.189 0.007 0.059 0.002
H -1.419 0.136 -2.426 -1.432 0.146 -2.434 0.255 0.343 0.429 -0.002

Sum of the work: 0.458 eV. Energy above the relaxed shape: 0.447 eV